## Enthalpies of isomers, calculated (gas phase, 298.15 K)

### C7H11NO5 (±1 kJ/mol)

isomer	ΔH relative to the lowest isomer listed (kJ/mol)
CC(=O)OCC(=O)O/N=C/CCO	0.1
CC(=O)OCC(=O)O/N=C\CCO	0.0

### C7H10F2O2S2 (±1 kJ/mol)

isomer	ΔH relative to the lowest isomer listed (kJ/mol)
C=C[C@H](S/C=C\C(F)F)S(C)(=O)=O	2.7
C=C[C@H](S/C=C/C(F)F)S(C)(=O)=O	0.0

### C14H15N5O3 (±1.3 kJ/mol)

isomer	ΔH relative to the lowest isomer listed (kJ/mol)
Cc1ncccc1C(=O)c1nnc(CNCO)cc1/C=N\O	12.5
Cc1ncccc1C(=O)c1nnc(CNCO)cc1/C=N/O	0.0

### C10H15NOS (±1 kJ/mol)

isomer	ΔH relative to the lowest isomer listed (kJ/mol)
CCC/N=C(/Cc1cccs1)OC	19.1
CCC/N=C(\Cc1cccs1)OC	0.0

### C11H18F3NO (±3 kJ/mol)

isomer	ΔH relative to the lowest isomer listed (kJ/mol)
FC(F)(F)O[C@]12CCC[C@H]1CCCNCC2	48.9
N[C@H]1C[C@@H]2CC[C@@H](OC(F)(F)F)CC[C@@H]2C1	0.0

### C9H9N7O2S (±3 kJ/mol)

isomer	ΔH relative to the lowest isomer listed (kJ/mol)
CS(=O)(=O)Cc1nccnc1/N=N/c1cncnn1	205.1
COc1c(/N=C/OCc2nnsn2)nn(C#N)c1C	200.5
Nc1cc(/C=N/O)nc(NC(=O)Nc2cnns2)c1	0.0